# Electron affinities of radicals, computed (isolated molecules, 298.15 K, ±0.02 eV)

radical: anion, electron affinity (eV)
C#Cc1cncc(C[NH])c1: C#Cc1cncc(C[NH-])c1, 1.319
C#Cc1cncc(OC([CH2])=O)c1: C#Cc1cncc(OC([CH2-])=O)c1, 2.461
C#Cc1cncc(C[O])c1: C#Cc1cncc(C[O-])c1, 2.507
[C]#Cc1cncc(C)c1: [C-]#Cc1cncc(C)c1, 3.368
[C]#Cc1cncc(CC)c1: [C-]#Cc1cncc(CC)c1, 3.369
C#Cc1cncc(C([NH])=O)c1: C#Cc1cncc(C([NH-])=O)c1, 3.406
[C]#Cc1cncc(CN)c1: [C-]#Cc1cncc(CN)c1, 3.448
[C]#Cc1cncc(CO)c1: [C-]#Cc1cncc(CO)c1, 3.520
[C]#Cc1cncc(OC(C)=O)c1: [C-]#Cc1cncc(OC(C)=O)c1, 3.557
[C]#Cc1cncc(C(N)=O)c1: [C-]#Cc1cncc(C(N)=O)c1, 3.647
[C]#Cc1cncc(C=O)c1: [C-]#Cc1cncc(C=O)c1, 3.729
[C]#Cc1cncc(C(F)(F)F)c1: [C-]#Cc1cncc(C(F)(F)F)c1, 3.747